Reaction thermochemistry, calculated (isolated molecules, 298.15 K, ±0.03 eV)

{"reaction": "CC(C)CSCC(F)(F)F + ClCl (chlorine) → CC(CCl)CSCC(F)(F)F + Cl (hydrogen chloride)", "heat_of_reaction_ev": -1.246}
{"reaction": "CS(=O)(=O)c1coc(O)n1 + O[N+](=O)[O-] (nitric acid) → CS(=O)(=O)c1nc(O)oc1[N+](=O)[O-] + O (water)", "heat_of_reaction_ev": -0.665}
{"reaction": "COC(=O)CC=CCS(C)(=O)=O + Br (hydrogen bromide) → COC(=O)CC(Br)CCS(C)(=O)=O", "heat_of_reaction_ev": -0.686}